Calculated bonds broken and formed (isolated molecules, 298.15 K, bond dissociation enthalpies in kJ/mol, from a machine-learned potential, ±2 kJ/mol)

C#CCCC(C)C#N + methane, C -> ethane, CC + C#CCCCC#N: ΔH 16 kJ/mol
  broken: C-C in C#CCCC(C)C#N 347, C-H in methane, C 438
  formed: C-C in ethane, CC 377, C-H in C#CCCCC#N 392

NC(=O)CC(=O)OCF + ammonia, N -> NC(=O)C(N)C(=O)OCF + hydrogen, [H][H]: ΔH 71 kJ/mol
  broken: C-H in NC(=O)CC(=O)OCF 389, N-H in ammonia, N 449
  formed: C-N in NC(=O)C(N)C(=O)OCF 332, H-H in hydrogen, [H][H] 435